Tautomers, calculated (gas phase, 298.15 K, machine-learned potential, ±0.02 eV)

| tautomer A | tautomer B | ΔH (A to B) (eV) | ΔG (A to B) (eV) | B at equilibrium (%) |
| --- | --- | --- | --- | --- |
| CCCNC(O)C(=N)N(C)C | CCCNC(=O)C(N)N(C)C | -0.714 | -0.699 | >99 |
| CCCNC(O)=C(N)N(C)C | CCCNC(=O)C(N)N(C)C | -1.170 | -1.141 | >99 |
| CCCN=C(O)C(N)N(C)C | CCCNC(=O)C(N)N(C)C | -0.556 | -0.561 | >99 |